Enthalpies of homolysis (computed, gas phase, 298.15 K, some bonds left out, from a machine-learned potential, ±0.5 kcal/mol)

CS(=O)(=O)CC=CC(=O)CC1CC1

{"bond": "C-S", "radicals_formed": "C[S](=O)=O + [CH2]C=CC(=O)CC1CC1", "enthalpy_of_homolysis_kcal_per_mol": 54.8}
{"bond": "C-S", "radicals_formed": "methyl radical, [CH3] + O=C(C=CC[S](=O)=O)CC1CC1", "enthalpy_of_homolysis_kcal_per_mol": 73.1}
{"bond": "C-C", "radicals_formed": "CS(=O)(=O)CC=C[C]=O + [CH2]C1CC1", "enthalpy_of_homolysis_kcal_per_mol": 81.7}
{"bond": "C-H", "radicals_formed": "CS(=O)(=O)CC=CC(=O)[CH]C1CC1 + hydrogen atom, [H]", "enthalpy_of_homolysis_kcal_per_mol": 86.4}
{"bond": "C-H", "radicals_formed": "CS(=O)(=O)[CH]C=CC(=O)CC1CC1 + hydrogen atom, [H]", "enthalpy_of_homolysis_kcal_per_mol": 86.6}
{"bond": "C-C", "radicals_formed": "[CH2]C(=O)C=CCS(C)(=O)=O + [CH]1CC1", "enthalpy_of_homolysis_kcal_per_mol": 92.2}
{"bond": "C-C", "radicals_formed": "[CH]=CCS(C)(=O)=O + O=[C]CC1CC1", "enthalpy_of_homolysis_kcal_per_mol": 96.2}
{"bond": "C-C", "radicals_formed": "[CH2]S(C)(=O)=O + [CH]=CC(=O)CC1CC1", "enthalpy_of_homolysis_kcal_per_mol": 104.3}
{"bond": "C-H", "radicals_formed": "[CH2]S(=O)(=O)CC=CC(=O)CC1CC1 + hydrogen atom, [H]", "enthalpy_of_homolysis_kcal_per_mol": 104.8}
{"bond": "C-H", "radicals_formed": "CS(=O)(=O)CC=CC(=O)C[C]1CC1 + hydrogen atom, [H]", "enthalpy_of_homolysis_kcal_per_mol": 106.8}
{"bond": "C-H", "radicals_formed": "CS(=O)(=O)CC=CC(=O)CC1[CH]C1 + hydrogen atom, [H]", "enthalpy_of_homolysis_kcal_per_mol": 108.8}
{"bond": "C-H", "radicals_formed": "CS(=O)(=O)C[C]=CC(=O)CC1CC1 + hydrogen atom, [H]", "enthalpy_of_homolysis_kcal_per_mol": 109.0}
{"bond": "C-H", "radicals_formed": "CS(=O)(=O)CC=[C]C(=O)CC1CC1 + hydrogen atom, [H]", "enthalpy_of_homolysis_kcal_per_mol": 109.0}

COCOC(=O)C(N)C#N

{"bond": "C-C", "radicals_formed": "COCO[C]=O + N#C[CH]N", "enthalpy_of_homolysis_kcal_per_mol": 72.4}
{"bond": "C-H", "radicals_formed": "COCOC(=O)[C](N)C#N + hydrogen atom, [H]", "enthalpy_of_homolysis_kcal_per_mol": 74.3}
{"bond": "C-N", "radicals_formed": "COCOC(=O)[CH]C#N + amino radical, [NH2]", "enthalpy_of_homolysis_kcal_per_mol": 75.5}
{"bond": "C-O", "radicals_formed": "methyl radical, [CH3] + N#CC(N)C(=O)OC[O]", "enthalpy_of_homolysis_kcal_per_mol": 84.0}
{"bond": "C-O", "radicals_formed": "methoxy radical, C[O] + [CH2]OC(=O)C(N)C#N", "enthalpy_of_homolysis_kcal_per_mol": 90.4}
{"bond": "C-C", "radicals_formed": "COCOC(=O)[CH]N + [C]#N", "enthalpy_of_homolysis_kcal_per_mol": 96.4}
{"bond": "C-O", "radicals_formed": "COC[O] + N#CC(N)[C]=O", "enthalpy_of_homolysis_kcal_per_mol": 98.4}
{"bond": "C-H", "radicals_formed": "[CH2]OCOC(=O)C(N)C#N + hydrogen atom, [H]", "enthalpy_of_homolysis_kcal_per_mol": 98.9}
{"bond": "C-H", "radicals_formed": "CO[CH]OC(=O)C(N)C#N + hydrogen atom, [H]", "enthalpy_of_homolysis_kcal_per_mol": 99.5}
{"bond": "N-H", "radicals_formed": "COCOC(=O)C([NH])C#N + hydrogen atom, [H]", "enthalpy_of_homolysis_kcal_per_mol": 103.2}

C=C(C)CC(=O)C=C(O)c1cccs1

{"bond": "C-C", "radicals_formed": "[CH2]C(=C)C + O=[C]C=C(O)c1cccs1", "enthalpy_of_homolysis_kcal_per_mol": 75.9}
{"bond": "C-H", "radicals_formed": "C=C(C)[CH]C(=O)C=C(O)c1cccs1 + hydrogen atom, [H]", "enthalpy_of_homolysis_kcal_per_mol": 82.3}
{"bond": "C-H", "radicals_formed": "[CH2]C(=C)CC(=O)C=C(O)c1cccs1 + hydrogen atom, [H]", "enthalpy_of_homolysis_kcal_per_mol": 89.4}
{"bond": "C-C", "radicals_formed": "C=[C]C + [CH2]C(=O)C=C(O)c1cccs1", "enthalpy_of_homolysis_kcal_per_mol": 92.6}
{"bond": "O-H", "radicals_formed": "C=C(C)CC(=O)C=C([O])c1cccs1 + hydrogen atom, [H]", "enthalpy_of_homolysis_kcal_per_mol": 95.2}
{"bond": "C-C", "radicals_formed": "C=[C]CC(=O)C=C(O)c1cccs1 + methyl radical, [CH3]", "enthalpy_of_homolysis_kcal_per_mol": 100.4}
{"bond": "C-C", "radicals_formed": "C=C(C)C[C]=O + [CH]=C(O)c1cccs1", "enthalpy_of_homolysis_kcal_per_mol": 111.2}
{"bond": "C-O", "radicals_formed": "C=C(C)CC(=O)C=[C]c1cccs1 + hydroxyl radical, [OH]", "enthalpy_of_homolysis_kcal_per_mol": 112.0}
{"bond": "C-H", "radicals_formed": "[CH]=C(C)CC(=O)C=C(O)c1cccs1 + hydrogen atom, [H]", "enthalpy_of_homolysis_kcal_per_mol": 112.3}
{"bond": "C-H", "radicals_formed": "C=C(C)CC(=O)C=C(O)c1[c]ccs1 + hydrogen atom, [H]", "enthalpy_of_homolysis_kcal_per_mol": 115.8}
{"bond": "C-H", "radicals_formed": "C=C(C)CC(=O)C=C(O)c1c[c]cs1 + hydrogen atom, [H]", "enthalpy_of_homolysis_kcal_per_mol": 115.8}
{"bond": "C-H", "radicals_formed": "C=C(C)CC(=O)[C]=C(O)c1cccs1 + hydrogen atom, [H]", "enthalpy_of_homolysis_kcal_per_mol": 116.5}
{"bond": "C-H", "radicals_formed": "C=C(C)CC(=O)C=C(O)c1cc[c]s1 + hydrogen atom, [H]", "enthalpy_of_homolysis_kcal_per_mol": 117.7}

CCc1cc2ccc(Cl)cc2o1

{"bond": "C-C", "radicals_formed": "methyl radical, [CH3] + [CH2]c1cc2ccc(Cl)cc2o1", "enthalpy_of_homolysis_kcal_per_mol": 74.5}
{"bond": "C-H", "radicals_formed": "C[CH]c1cc2ccc(Cl)cc2o1 + hydrogen atom, [H]", "enthalpy_of_homolysis_kcal_per_mol": 83.9}
{"bond": "C-Cl", "radicals_formed": "CCc1cc2cc[c]cc2o1 + chlorine atom, [Cl]", "enthalpy_of_homolysis_kcal_per_mol": 96.8}
{"bond": "C-H", "radicals_formed": "[CH2]Cc1cc2ccc(Cl)cc2o1 + hydrogen atom, [H]", "enthalpy_of_homolysis_kcal_per_mol": 102.4}
{"bond": "C-C", "radicals_formed": "ethyl radical, [CH2]C + Clc1ccc2c[c]oc2c1", "enthalpy_of_homolysis_kcal_per_mol": 112.6}
{"bond": "C-H", "radicals_formed": "CCc1cc2[c]cc(Cl)cc2o1 + hydrogen atom, [H]", "enthalpy_of_homolysis_kcal_per_mol": 113.5}
{"bond": "C-H", "radicals_formed": "CCc1cc2c[c]c(Cl)cc2o1 + hydrogen atom, [H]", "enthalpy_of_homolysis_kcal_per_mol": 114.8}
{"bond": "C-H", "radicals_formed": "CCc1cc2ccc(Cl)[c]c2o1 + hydrogen atom, [H]", "enthalpy_of_homolysis_kcal_per_mol": 116.7}
{"bond": "C-H", "radicals_formed": "CCc1[c]c2ccc(Cl)cc2o1 + hydrogen atom, [H]", "enthalpy_of_homolysis_kcal_per_mol": 120.2}

SCC=Cc1cccc(S)c1

{"bond": "C-S", "radicals_formed": "sulfanyl radical, [SH] + [CH2]C=Cc1cccc(S)c1", "enthalpy_of_homolysis_kcal_per_mol": 56.1}
{"bond": "C-H", "radicals_formed": "S[CH]C=Cc1cccc(S)c1 + hydrogen atom, [H]", "enthalpy_of_homolysis_kcal_per_mol": 78.8}
{"bond": "S-H", "radicals_formed": "[S]c1cccc(C=CCS)c1 + hydrogen atom, [H]", "enthalpy_of_homolysis_kcal_per_mol": 80.4}
{"bond": "C-S", "radicals_formed": "SCC=Cc1c[c]ccc1 + sulfanyl radical, [SH]", "enthalpy_of_homolysis_kcal_per_mol": 87.6}
{"bond": "S-H", "radicals_formed": "[S]CC=Cc1cccc(S)c1 + hydrogen atom, [H]", "enthalpy_of_homolysis_kcal_per_mol": 87.7}
{"bond": "C-C", "radicals_formed": "[CH2]S + [CH]=Cc1cccc(S)c1", "enthalpy_of_homolysis_kcal_per_mol": 95.3}
{"bond": "C-H", "radicals_formed": "SCC=[C]c1cccc(S)c1 + hydrogen atom, [H]", "enthalpy_of_homolysis_kcal_per_mol": 104.5}
{"bond": "C-H", "radicals_formed": "SC[C]=Cc1cccc(S)c1 + hydrogen atom, [H]", "enthalpy_of_homolysis_kcal_per_mol": 109.7}
{"bond": "C-H", "radicals_formed": "SCC=Cc1[c]c(S)ccc1 + hydrogen atom, [H]", "enthalpy_of_homolysis_kcal_per_mol": 112.5}
{"bond": "C-H", "radicals_formed": "SCC=Cc1c[c]cc(S)c1 + hydrogen atom, [H]", "enthalpy_of_homolysis_kcal_per_mol": 112.5}
{"bond": "C-H", "radicals_formed": "SCC=Cc1[c]ccc(S)c1 + hydrogen atom, [H]", "enthalpy_of_homolysis_kcal_per_mol": 112.9}
{"bond": "C-H", "radicals_formed": "SCC=Cc1cc[c]c(S)c1 + hydrogen atom, [H]", "enthalpy_of_homolysis_kcal_per_mol": 113.2}
{"bond": "C-C", "radicals_formed": "[CH]=CCS + Sc1c[c]ccc1", "enthalpy_of_homolysis_kcal_per_mol": 117.0}